# Computed reaction enthalpies from bond strengths (gas phase, 298.15 K, bond dissociation enthalpies in kcal/mol, machine-learned potential, ±0.5 kcal/mol)

CC(C)c1cc[nH]c1 + hydrogen chloride, Cl -> CC(CCl)c1cc[nH]c1 + hydrogen, [H][H]: ΔH 14.5 kcal/mol
  broken: C-H in CC(C)c1cc[nH]c1 101.8, Cl-H in hydrogen chloride, Cl 103.0
  formed: C-Cl in CC(CCl)c1cc[nH]c1 86.2, H-H in hydrogen, [H][H] 104.1

CSc1cnc(S)nc1 + chloromethane, CCl -> dimethyl sulfide, CSC + Sc1ncc(Cl)cn1: ΔH 1.4 kcal/mol
  broken: S-C in CSc1cnc(S)nc1 87.6, C-Cl in chloromethane, CCl 83.6
  formed: S-C in dimethyl sulfide, CSC 72.8, C-Cl in Sc1ncc(Cl)cn1 97.0

CCc1ccc(C2CC2)s1 + hydrogen bromide, Br -> BrCCc1ccc(C2CC2)s1 + hydrogen, [H][H]: ΔH 13.3 kcal/mol
  broken: C-H in CCc1ccc(C2CC2)s1 101.7, Br-H in hydrogen bromide, Br 87.2
  formed: C-Br in BrCCc1ccc(C2CC2)s1 71.5, H-H in hydrogen, [H][H] 104.1

N#CCC=NCC(N)=O + chlorine, ClCl -> NC(=O)CN=CCl + N#CCCl: ΔH -18.5 kcal/mol
  broken: C-C in N#CCC=NCC(N)=O 82.7, Cl-Cl in chlorine, ClCl 57.8
  formed: C-Cl in NC(=O)CN=CCl 87.9, C-Cl in N#CCCl 71.1

O=C(Br)CCCl + chlorine, ClCl -> O=C(Br)C(Cl)CCl + hydrogen chloride, Cl: ΔH -24.3 kcal/mol
  broken: C-H in O=C(Br)CCCl 94.5, Cl-Cl in chlorine, ClCl 57.8
  formed: C-Cl in O=C(Br)C(Cl)CCl 73.6, H-Cl in hydrogen chloride, Cl 103.0

CC(=S)c1cccs1 + chlorine, ClCl -> hydrogen chloride, Cl + S=C(CCl)c1cccs1: ΔH -25.0 kcal/mol
  broken: H-C in CC(=S)c1cccs1 87.0, Cl-Cl in chlorine, ClCl 57.8
  formed: H-Cl in hydrogen chloride, Cl 103.0, C-Cl in S=C(CCl)c1cccs1 66.8